Heats of reaction, calculated (isolated molecules, 298.15 K, machine-learned potential, ±0.6 kcal/mol):

reaction: type | heat of reaction (kcal/mol)
- C1COC2SCCC2C1 + chlorine, ClCl -> ClC12OCCCC1CCS2 + hydrogen chloride, Cl: chlorination of a saturated carbon | -31.9
- C1COC2SCCC2C1 + hydrogen peroxide, OO -> O=S1CCC2CCCOC21 + water, O: oxidation of the sulfur atom with hydrogen peroxide | -49.7
- C1COC2SCCC2C1 + chlorine, ClCl -> ClC12CCCOC1SCC2 + hydrogen chloride, Cl: chlorination of a saturated carbon | -32.3